Bond dissociation enthalpies, computed (isolated molecules, 298.15 K, ±0.02 eV)

**CNc1cc(Br)nnn1**

bond,radicals formed,bond dissociation enthalpy (eV)
C-N,[CH3] (methyl radical) + [NH]c1cc(Br)nnn1,3.644
C-N,C[NH] + Brc1c[c]nnn1,4.631
C-Br,CNc1c[c]nnn1 + [Br] (bromine atom),3.337
C-H,[CH2]Nc1cc(Br)nnn1 + [H] (hydrogen atom),4.013
N-H,C[N]c1cc(Br)nnn1 + [H] (hydrogen atom),4.279
C-H,CNc1[c]c(Br)nnn1 + [H] (hydrogen atom),4.852

**CNc1cc(C#COC)cnc1NN**

bond,radicals formed,bond dissociation enthalpy (eV)
C-N,[CH3] (methyl radical) + COC#Cc1cnc(NN)c([NH])c1,2.895
C-N,C[NH] + COC#Cc1c[c]c(NN)nc1,4.408
C-C,CNc1c[c]cnc1NN + [C]#COC,5.740
C-O,[C]#Cc1cnc(NN)c(NC)c1 + C[O] (methoxy radical),4.583
C-O,CNc1cc(C#C[O])cnc1NN + [CH3] (methyl radical),1.760
C-N,CNc1[c]ncc(C#COC)c1 + [NH]N,3.703
N-N,CNc1cc(C#COC)cnc1[NH] + [NH2] (amino radical),2.088
C-H,[CH2]Nc1cc(C#COC)cnc1NN + [H] (hydrogen atom),4.015
N-H,C[N]c1cc(C#COC)cnc1NN + [H] (hydrogen atom),3.609
C-H,CNc1[c]c(C#COC)cnc1NN + [H] (hydrogen atom),4.931
C-H,[CH2]OC#Cc1cnc(NN)c(NC)c1 + [H] (hydrogen atom),4.318
C-H,CNc1cc(C#COC)[c]nc1NN + [H] (hydrogen atom),4.764
N-H,CNc1cc(C#COC)cnc1[N]N + [H] (hydrogen atom),3.078
N-H,CNc1cc(C#COC)cnc1N[NH] + [H] (hydrogen atom),3.567

**CNc1cc(C(=O)Nc2ccccc2)sc1N**

bond,radicals formed,bond dissociation enthalpy (eV)
C-N,[CH3] (methyl radical) + [NH]c1cc(C(=O)Nc2ccccc2)sc1N,2.731
C-N,C[NH] + Nc1[c]cc(C(=O)Nc2ccccc2)s1,4.413
C-C,CNc1c[c]sc1N + O=[C]Nc1ccccc1,4.588
C-N,CNc1cc([C]=O)sc1N + [NH]c1ccccc1,3.512
C-N,CNc1cc(C([NH])=O)sc1N + [c]1ccccc1 (phenyl radical),4.642
C-N,CNc1[c]sc(C(=O)Nc2ccccc2)c1 + [NH2] (amino radical),4.572
C-H,[CH2]Nc1cc(C(=O)Nc2ccccc2)sc1N + [H] (hydrogen atom),3.980
N-H,C[N]c1cc(C(=O)Nc2ccccc2)sc1N + [H] (hydrogen atom),3.439
C-H,CNc1[c]c(C(=O)Nc2ccccc2)sc1N + [H] (hydrogen atom),4.938
N-H,CNc1cc(C(=O)[N]c2ccccc2)sc1N + [H] (hydrogen atom),4.094
C-H,CNc1cc(C(=O)Nc2[c]cccc2)sc1N + [H] (hydrogen atom),4.912
C-H,CNc1cc(C(=O)Nc2c[c]ccc2)sc1N + [H] (hydrogen atom),4.879
C-H,CNc1cc(C(=O)Nc2cc[c]cc2)sc1N + [H] (hydrogen atom),4.919
N-H,CNc1cc(C(=O)Nc2ccccc2)sc1[NH] + [H] (hydrogen atom),3.106

**CNc1cc(C(CCC(F)F)=Nc2ncc(O)nn2)nc(CN)n1**

bond,radicals formed,bond dissociation enthalpy (eV)
C-N,[CH3] (methyl radical) + [NH]c1cc(C(CCC(F)F)=Nc2ncc(O)nn2)nc(CN)n1,3.647
C-N,C[NH] + NCc1n[c]cc(C(CCC(F)F)=Nc2ncc(O)nn2)n1,4.607
C-C,CNc1c[c]nc(CN)n1 + Oc1cnc(N=[C]CCC(F)F)nn1,4.440
C-C,CNc1cc([C]=Nc2ncc(O)nn2)nc(CN)n1 + [CH2]CC(F)F,4.111
C-C,[CH2]C(=Nc1ncc(O)nn1)c1cc(NC)nc(CN)n1 + [CH2]C(F)F,3.586
C-C,[CH2]CC(=Nc1ncc(O)nn1)c1cc(NC)nc(CN)n1 + F[CH]F,4.217
C-F,CNc1cc(C(CC[CH]F)=Nc2ncc(O)nn2)nc(CN)n1 + [F] (fluorine atom),5.311
C-N,CNc1cc(C(=[N])CCC(F)F)nc(CN)n1 + Oc1cn[c]nn1,4.075
C-O,CNc1cc(C(CCC(F)F)=Nc2nc[c]nn2)nc(CN)n1 + [OH] (hydroxyl radical),4.978
C-C,CNc1cc(C(CCC(F)F)=Nc2ncc(O)nn2)n[c]n1 + [CH2]N,4.098
C-N,[CH2]c1nc(NC)cc(C(CCC(F)F)=Nc2ncc(O)nn2)n1 + [NH2] (amino radical),3.370
C-H,[CH2]Nc1cc(C(CCC(F)F)=Nc2ncc(O)nn2)nc(CN)n1 + [H] (hydrogen atom),4.016
N-H,C[N]c1cc(C(CCC(F)F)=Nc2ncc(O)nn2)nc(CN)n1 + [H] (hydrogen atom),4.336
C-H,CNc1[c]c(C(CCC(F)F)=Nc2ncc(O)nn2)nc(CN)n1 + [H] (hydrogen atom),4.997
C-H,CNc1cc(C([CH]CC(F)F)=Nc2ncc(O)nn2)nc(CN)n1 + [H] (hydrogen atom),3.894
C-H,CNc1cc(C(C[CH]C(F)F)=Nc2ncc(O)nn2)nc(CN)n1 + [H] (hydrogen atom),4.397
C-H,CNc1cc(C(CC[C](F)F)=Nc2ncc(O)nn2)nc(CN)n1 + [H] (hydrogen atom),4.424
C-H,CNc1cc(C(CCC(F)F)=Nc2n[c]c(O)nn2)nc(CN)n1 + [H] (hydrogen atom),4.596
O-H,CNc1cc(C(CCC(F)F)=Nc2ncc([O])nn2)nc(CN)n1 + [H] (hydrogen atom),4.093
C-H,CNc1cc(C(CCC(F)F)=Nc2ncc(O)nn2)nc([CH]N)n1 + [H] (hydrogen atom),3.350
N-H,CNc1cc(C(CCC(F)F)=Nc2ncc(O)nn2)nc(C[NH])n1 + [H] (hydrogen atom),4.332

**CNc1cc(C(F)CO)c(C(CN)N(C)C)nc1[Si](C)(C)C**

bond,radicals formed,bond dissociation enthalpy (eV)
C-N,[CH3] (methyl radical) + CN(C)C(CN)c1nc([Si](C)(C)C)c([NH])cc1C(F)CO,3.214
C-N,C[NH] + CN(C)C(CN)c1nc([Si](C)(C)C)[c]cc1C(F)CO,4.362
C-C,CNc1c[c]c(C(CN)N(C)C)nc1[Si](C)(C)C + OC[CH]F,4.617
C-F,CNc1cc([CH]CO)c(C(CN)N(C)C)nc1[Si](C)(C)C + [F] (fluorine atom),4.645
C-C,CNc1cc([CH]F)c(C(CN)N(C)C)nc1[Si](C)(C)C + [CH2]O,3.466
C-O,[CH2]C(F)c1cc(NC)c([Si](C)(C)C)nc1C(CN)N(C)C + [OH] (hydroxyl radical),4.259
C-C,CNc1cc(C(F)CO)[c]nc1[Si](C)(C)C + CN(C)[CH]CN,4.075
C-C,CNc1cc(C(F)CO)c([CH]N(C)C)nc1[Si](C)(C)C + [CH2]N,3.005
C-N,[CH2]C(c1nc([Si](C)(C)C)c(NC)cc1C(F)CO)N(C)C + [NH2] (amino radical),3.768
C-N,CNc1cc(C(F)CO)c([CH]CN)nc1[Si](C)(C)C + C[N]C,3.044
C-N,C[N]C(CN)c1nc([Si](C)(C)C)c(NC)cc1C(F)CO + [CH3] (methyl radical),3.448
C-Si,CNc1[c]nc(C(CN)N(C)C)c(C(F)CO)c1 + C[Si](C)C,4.186
C-Si,CNc1cc(C(F)CO)c(C(CN)N(C)C)nc1[Si](C)C + [CH3] (methyl radical),3.915
C-H,[CH2]Nc1cc(C(F)CO)c(C(CN)N(C)C)nc1[Si](C)(C)C + [H] (hydrogen atom),3.988
N-H,C[N]c1cc(C(F)CO)c(C(CN)N(C)C)nc1[Si](C)(C)C + [H] (hydrogen atom),3.801
C-H,CNc1[c]c(C(F)CO)c(C(CN)N(C)C)nc1[Si](C)(C)C + [H] (hydrogen atom),4.854
C-H,CNc1cc([C](F)CO)c(C(CN)N(C)C)nc1[Si](C)(C)C + [H] (hydrogen atom),3.946
C-H,CNc1cc(C(F)[CH]O)c(C(CN)N(C)C)nc1[Si](C)(C)C + [H] (hydrogen atom),4.058
O-H,CNc1cc(C(F)C[O])c(C(CN)N(C)C)nc1[Si](C)(C)C + [H] (hydrogen atom),4.754
C-H,CNc1cc(C(F)CO)c([C](CN)N(C)C)nc1[Si](C)(C)C + [H] (hydrogen atom),3.829
C-H,CNc1cc(C(F)CO)c(C([CH]N)N(C)C)nc1[Si](C)(C)C + [H] (hydrogen atom),4.054
N-H,CNc1cc(C(F)CO)c(C(C[NH])N(C)C)nc1[Si](C)(C)C + [H] (hydrogen atom),4.412
C-H,[CH2]N(C)C(CN)c1nc([Si](C)(C)C)c(NC)cc1C(F)CO + [H] (hydrogen atom),4.022
C-H,[CH2][Si](C)(C)c1nc(C(CN)N(C)C)c(C(F)CO)cc1NC + [H] (hydrogen atom),4.409

**CNc1cc(C)on1**

bond,radicals formed,bond dissociation enthalpy (eV)
C-N,[CH3] (methyl radical) + Cc1cc([NH])no1,3.276
C-N,C[NH] + Cc1c[c]no1,4.617
C-C,CNc1c[c]on1 + [CH3] (methyl radical),4.844
C-H,[CH2]Nc1cc(C)on1 + [H] (hydrogen atom),4.044
N-H,C[N]c1cc(C)on1 + [H] (hydrogen atom),3.974
C-H,CNc1[c]c(C)on1 + [H] (hydrogen atom),5.242
C-H,[CH2]c1cc(NC)no1 + [H] (hydrogen atom),3.916

**CNc1cc(CC=NO)cs1**

bond,radicals formed,bond dissociation enthalpy (eV)
C-N,[CH3] (methyl radical) + [NH]c1cc(CC=NO)cs1,2.766
C-N,C[NH] + ON=CCc1c[c]sc1,4.451
C-C,CNc1c[c]cs1 + [CH2]C=NO,3.944
C-C,[CH2]c1csc(NC)c1 + [CH]=NO,3.656
N-O,CNc1cc(CC=[N])cs1 + [OH] (hydroxyl radical),2.669
C-H,[CH2]Nc1cc(CC=NO)cs1 + [H] (hydrogen atom),4.010
N-H,C[N]c1cc(CC=NO)cs1 + [H] (hydrogen atom),3.421
C-H,CNc1[c]c(CC=NO)cs1 + [H] (hydrogen atom),5.048
C-H,CNc1cc([CH]C=NO)cs1 + [H] (hydrogen atom),3.387
C-H,CNc1cc(C[C]=NO)cs1 + [H] (hydrogen atom),4.553
O-H,CNc1cc(CC=N[O])cs1 + [H] (hydrogen atom),3.651
C-H,CNc1cc(CC=NO)[c]s1 + [H] (hydrogen atom),5.108

**CNc1cc(Cl)c(C(N)=O)cc1C**

bond,radicals formed,bond dissociation enthalpy (eV)
C-N,[CH3] (methyl radical) + Cc1cc(C(N)=O)c(Cl)cc1[NH],3.220
C-N,C[NH] + Cc1[c]cc(Cl)c(C(N)=O)c1,4.478
C-Cl,CNc1c[c]c(C(N)=O)cc1C + [Cl] (chlorine atom),4.037
C-C,CNc1cc(Cl)[c]cc1C + N[C]=O,4.438
C-N,CNc1cc(Cl)c([C]=O)cc1C + [NH2] (amino radical),4.188
C-C,CNc1[c]cc(C(N)=O)c(Cl)c1 + [CH3] (methyl radical),4.562
C-H,[CH2]Nc1cc(Cl)c(C(N)=O)cc1C + [H] (hydrogen atom),3.989
N-H,C[N]c1cc(Cl)c(C(N)=O)cc1C + [H] (hydrogen atom),3.910
C-H,CNc1[c]c(Cl)c(C(N)=O)cc1C + [H] (hydrogen atom),4.946
N-H,CNc1cc(Cl)c(C([NH])=O)cc1C + [H] (hydrogen atom),4.813
C-H,CNc1cc(Cl)c(C(N)=O)[c]c1C + [H] (hydrogen atom),4.947
C-H,[CH2]c1cc(C(N)=O)c(Cl)cc1NC + [H] (hydrogen atom),3.900